## Enthalpies of homolysis, calculated (gas phase, 298.15 K, from a machine-learned potential, ±0.02 eV)

### O=C(NCCc1ccccc1)NCC1CC1

{"bond": "C-C", "radicals_formed": "[CH2]NC(=O)NCC1CC1 + [CH2]c1ccccc1", "enthalpy_of_homolysis_ev": 3.145}
{"bond": "C-N", "radicals_formed": "[NH]C(=O)NCCc1ccccc1 + [CH2]C1CC1", "enthalpy_of_homolysis_ev": 3.812}
{"bond": "C-H", "radicals_formed": "O=C(NC[CH]c1ccccc1)NCC1CC1 + [H]", "enthalpy_of_homolysis_ev": 3.862}
{"bond": "C-N", "radicals_formed": "[NH]C(=O)NCC1CC1 + [CH2]Cc1ccccc1", "enthalpy_of_homolysis_ev": 3.990}
{"bond": "C-C", "radicals_formed": "[CH2]NC(=O)NCCc1ccccc1 + [CH]1CC1", "enthalpy_of_homolysis_ev": 3.996}
{"bond": "C-H", "radicals_formed": "O=C(N[CH]C1CC1)NCCc1ccccc1 + [H]", "enthalpy_of_homolysis_ev": 4.008}
{"bond": "C-H", "radicals_formed": "O=C(N[CH]Cc1ccccc1)NCC1CC1 + [H]", "enthalpy_of_homolysis_ev": 4.059}
{"bond": "C-N", "radicals_formed": "O=[C]NCCc1ccccc1 + [NH]CC1CC1", "enthalpy_of_homolysis_ev": 4.080}
{"bond": "C-N", "radicals_formed": "O=[C]NCC1CC1 + [NH]CCc1ccccc1", "enthalpy_of_homolysis_ev": 4.110}
{"bond": "N-H", "radicals_formed": "O=C([N]CC1CC1)NCCc1ccccc1 + [H]", "enthalpy_of_homolysis_ev": 4.385}
{"bond": "N-H", "radicals_formed": "O=C([N]CCc1ccccc1)NCC1CC1 + [H]", "enthalpy_of_homolysis_ev": 4.446}
{"bond": "C-C", "radicals_formed": "[CH2]CNC(=O)NCC1CC1 + [c]1ccccc1", "enthalpy_of_homolysis_ev": 4.535}
{"bond": "C-H", "radicals_formed": "O=C(NCCc1ccccc1)NC[C]1CC1 + [H]", "enthalpy_of_homolysis_ev": 4.611}
{"bond": "C-H", "radicals_formed": "O=C(NCCc1ccccc1)NCC1[CH]C1 + [H]", "enthalpy_of_homolysis_ev": 4.725}
{"bond": "C-H", "radicals_formed": "O=C(NCCc1c[c]ccc1)NCC1CC1 + [H]", "enthalpy_of_homolysis_ev": 4.847}
{"bond": "C-H", "radicals_formed": "O=C(NCCc1[c]cccc1)NCC1CC1 + [H]", "enthalpy_of_homolysis_ev": 4.855}
{"bond": "C-H", "radicals_formed": "O=C(NCCc1cc[c]cc1)NCC1CC1 + [H]", "enthalpy_of_homolysis_ev": 4.877}

### C#CCCC(=O)OC(=O)CC

{"bond": "C-C", "radicals_formed": "C#C[CH2] + [CH2]C(=O)OC(=O)CC", "enthalpy_of_homolysis_ev": 3.226}
{"bond": "C-C", "radicals_formed": "C#CCCC(=O)OC([CH2])=O + [CH3]", "enthalpy_of_homolysis_ev": 3.727}
{"bond": "C-O", "radicals_formed": "C#CCC[C]=O + CCC([O])=O", "enthalpy_of_homolysis_ev": 3.893}
{"bond": "C-H", "radicals_formed": "C#C[CH]CC(=O)OC(=O)CC + [H]", "enthalpy_of_homolysis_ev": 3.900}
{"bond": "C-C", "radicals_formed": "C#CCCC(=O)O[C]=O + [CH2]C", "enthalpy_of_homolysis_ev": 3.901}
{"bond": "C-C", "radicals_formed": "C#CC[CH2] + CCC(=O)O[C]=O", "enthalpy_of_homolysis_ev": 3.910}
{"bond": "C-O", "radicals_formed": "C#CCCC([O])=O + CC[C]=O", "enthalpy_of_homolysis_ev": 3.924}
{"bond": "C-H", "radicals_formed": "C#CCCC(=O)OC(=O)[CH]C + [H]", "enthalpy_of_homolysis_ev": 4.012}
{"bond": "C-H", "radicals_formed": "C#CC[CH]C(=O)OC(=O)CC + [H]", "enthalpy_of_homolysis_ev": 4.082}
{"bond": "C-H", "radicals_formed": "C#CCCC(=O)OC(=O)C[CH2] + [H]", "enthalpy_of_homolysis_ev": 4.435}
{"bond": "C-C", "radicals_formed": "[C]#C + [CH2]CC(=O)OC(=O)CC", "enthalpy_of_homolysis_ev": 5.407}
{"bond": "C-H", "radicals_formed": "[C]#CCCC(=O)OC(=O)CC + [H]", "enthalpy_of_homolysis_ev": 5.782}

### O=[N+]([O-])C1CCCC1O

{"bond": "C-N", "radicals_formed": "O=[N+][O-] + OC1[CH]CCC1", "enthalpy_of_homolysis_ev": 2.642}
{"bond": "C-H", "radicals_formed": "O=[N+]([O-])C1CCC[C]1O + [H]", "enthalpy_of_homolysis_ev": 3.982}
{"bond": "C-H", "radicals_formed": "O=[N+]([O-])[C]1CCCC1O + [H]", "enthalpy_of_homolysis_ev": 4.004}
{"bond": "C-O", "radicals_formed": "O=[N+]([O-])C1[CH]CCC1 + [OH]", "enthalpy_of_homolysis_ev": 4.037}
{"bond": "C-H", "radicals_formed": "O=[N+]([O-])C1[CH]CCC1O + [H]", "enthalpy_of_homolysis_ev": 4.211}
{"bond": "C-H", "radicals_formed": "O=[N+]([O-])C1C[CH]CC1O + [H]", "enthalpy_of_homolysis_ev": 4.217}
{"bond": "C-H", "radicals_formed": "O=[N+]([O-])C1CC[CH]C1O + [H]", "enthalpy_of_homolysis_ev": 4.246}
{"bond": "O-H", "radicals_formed": "[O]C1CCCC1[N+](=O)[O-] + [H]", "enthalpy_of_homolysis_ev": 4.627}

### O=C(O)C1CCC(S)CC1

{"bond": "C-S", "radicals_formed": "O=C(O)C1CC[CH]CC1 + [SH]", "enthalpy_of_homolysis_ev": 3.252}
{"bond": "S-H", "radicals_formed": "O=C(O)C1CCC([S])CC1 + [H]", "enthalpy_of_homolysis_ev": 3.799}
{"bond": "C-H", "radicals_formed": "O=C(O)[C]1CCC(S)CC1 + [H]", "enthalpy_of_homolysis_ev": 3.948}
{"bond": "C-C", "radicals_formed": "O=[C]O + SC1CC[CH]CC1", "enthalpy_of_homolysis_ev": 3.981}
{"bond": "C-H", "radicals_formed": "O=C(O)C1CC[C](S)CC1 + [H]", "enthalpy_of_homolysis_ev": 4.048}
{"bond": "C-H", "radicals_formed": "O=C(O)C1C[CH]C(S)CC1 + [H]", "enthalpy_of_homolysis_ev": 4.322}
{"bond": "C-H", "radicals_formed": "O=C(O)C1[CH]CC(S)CC1 + [H]", "enthalpy_of_homolysis_ev": 4.330}
{"bond": "O-H", "radicals_formed": "[O]C(=O)C1CCC(S)CC1 + [H]", "enthalpy_of_homolysis_ev": 4.736}
{"bond": "C-O", "radicals_formed": "O=[C]C1CCC(S)CC1 + [OH]", "enthalpy_of_homolysis_ev": 4.738}

### Nc1ccnc(S)c1

{"bond": "C-S", "radicals_formed": "Nc1c[c]ncc1 + [SH]", "enthalpy_of_homolysis_ev": 3.697}
{"bond": "S-H", "radicals_formed": "Nc1ccnc([S])c1 + [H]", "enthalpy_of_homolysis_ev": 3.748}
{"bond": "N-H", "radicals_formed": "[NH]c1ccnc(S)c1 + [H]", "enthalpy_of_homolysis_ev": 4.194}
{"bond": "C-N", "radicals_formed": "[NH2] + Sc1c[c]ccn1", "enthalpy_of_homolysis_ev": 4.619}
{"bond": "C-H", "radicals_formed": "Nc1c[c]nc(S)c1 + [H]", "enthalpy_of_homolysis_ev": 4.677}
{"bond": "C-H", "radicals_formed": "Nc1[c]c(S)ncc1 + [H]", "enthalpy_of_homolysis_ev": 4.951}
{"bond": "C-H", "radicals_formed": "Nc1[c]cnc(S)c1 + [H]", "enthalpy_of_homolysis_ev": 4.973}

### c1ccc2snnc2c1

{"bond": "C-H", "radicals_formed": "[c]1ccc2nnsc2c1 + [H]", "enthalpy_of_homolysis_ev": 4.907}
{"bond": "C-H", "radicals_formed": "[c]1cccc2nnsc12 + [H]", "enthalpy_of_homolysis_ev": 4.924}
{"bond": "C-H", "radicals_formed": "[c]1ccc2snnc2c1 + [H]", "enthalpy_of_homolysis_ev": 4.926}
{"bond": "C-H", "radicals_formed": "[c]1cccc2snnc12 + [H]", "enthalpy_of_homolysis_ev": 4.983}

### C#CCCc1cccc(Cc2ccccc2)c1

{"bond": "C-C", "radicals_formed": "C#C[CH2] + [CH2]c1cccc(Cc2ccccc2)c1", "enthalpy_of_homolysis_ev": 2.908}
{"bond": "C-H", "radicals_formed": "C#CCCc1cccc([CH]c2ccccc2)c1 + [H]", "enthalpy_of_homolysis_ev": 3.619}
{"bond": "C-H", "radicals_formed": "C#CC[CH]c1cccc(Cc2ccccc2)c1 + [H]", "enthalpy_of_homolysis_ev": 3.867}
{"bond": "C-H", "radicals_formed": "C#C[CH]Cc1cccc(Cc2ccccc2)c1 + [H]", "enthalpy_of_homolysis_ev": 3.896}
{"bond": "C-C", "radicals_formed": "C#CCCc1cccc([CH2])c1 + [c]1ccccc1", "enthalpy_of_homolysis_ev": 3.947}
{"bond": "C-C", "radicals_formed": "C#CCCc1c[c]ccc1 + [CH2]c1ccccc1", "enthalpy_of_homolysis_ev": 3.951}
{"bond": "C-C", "radicals_formed": "C#CC[CH2] + [c]1cccc(Cc2ccccc2)c1", "enthalpy_of_homolysis_ev": 4.515}
{"bond": "C-H", "radicals_formed": "C#CCCc1cccc(Cc2cc[c]cc2)c1 + [H]", "enthalpy_of_homolysis_ev": 4.864}
{"bond": "C-H", "radicals_formed": "C#CCCc1cccc(Cc2[c]cccc2)c1 + [H]", "enthalpy_of_homolysis_ev": 4.872}
{"bond": "C-H", "radicals_formed": "C#CCCc1cccc(Cc2c[c]ccc2)c1 + [H]", "enthalpy_of_homolysis_ev": 4.872}
{"bond": "C-H", "radicals_formed": "C#CCCc1c[c]cc(Cc2ccccc2)c1 + [H]", "enthalpy_of_homolysis_ev": 4.876}
{"bond": "C-H", "radicals_formed": "C#CCCc1[c]ccc(Cc2ccccc2)c1 + [H]", "enthalpy_of_homolysis_ev": 4.886}
{"bond": "C-H", "radicals_formed": "C#CCCc1[c]c(Cc2ccccc2)ccc1 + [H]", "enthalpy_of_homolysis_ev": 4.891}
{"bond": "C-H", "radicals_formed": "C#CCCc1cc[c]c(Cc2ccccc2)c1 + [H]", "enthalpy_of_homolysis_ev": 4.902}
{"bond": "C-C", "radicals_formed": "[C]#C + [CH2]Cc1cccc(Cc2ccccc2)c1", "enthalpy_of_homolysis_ev": 5.468}
{"bond": "C-H", "radicals_formed": "[C]#CCCc1cccc(Cc2ccccc2)c1 + [H]", "enthalpy_of_homolysis_ev": 5.778}

### Sc1nccc(Cl)n1

{"bond": "C-S", "radicals_formed": "[SH] + Clc1ccn[c]n1", "enthalpy_of_homolysis_ev": 3.803}
{"bond": "S-H", "radicals_formed": "[S]c1nccc(Cl)n1 + [H]", "enthalpy_of_homolysis_ev": 3.894}
{"bond": "C-Cl", "radicals_formed": "Sc1n[c]ccn1 + [Cl]", "enthalpy_of_homolysis_ev": 4.000}
{"bond": "C-H", "radicals_formed": "Sc1n[c]cc(Cl)n1 + [H]", "enthalpy_of_homolysis_ev": 4.674}
{"bond": "C-H", "radicals_formed": "Sc1nc[c]c(Cl)n1 + [H]", "enthalpy_of_homolysis_ev": 5.059}